Computed bonds broken and formed (isolated molecules, 298.15 K, bond dissociation enthalpies in kJ/mol, from a machine-learned potential, ±2 kJ/mol)

CCC#CCC(=O)O + Cl -> CCCl + C#CCC(=O)O; broken C-C in CCC#CCC(=O)O 523.3, Cl-H in Cl 431.1; formed C-Cl in CCCl 354.2, C-H in C#CCC(=O)O 560.0; ΔH 954.4 - 914.2 = 40.2 kJ/mol

CCC#CCCO + ClCl -> OCCl + CCC#CCCl; broken C-C in CCC#CCCO 319.9, Cl-Cl in ClCl 242.0; formed C-Cl in OCCl 348.1, C-Cl in CCC#CCCl 293.2; ΔH 561.9 - 641.3 = -79.4 kJ/mol

CCC#CCOC + CCl -> C + CCC#CC(Cl)OC; broken H-C in CCC#CCOC 357.5, C-Cl in CCl 349.7; formed H-C in C 438.0, C-Cl in CCC#CC(Cl)OC 298.3; ΔH 707.2 - 736.3 = -29.1 kJ/mol

CCC#CCOC(C)=O + OO -> O + CC(=O)OCC#CCCO; broken H-C in CCC#CCOC(C)=O 428.4, O-O in OO 209.5; formed H-O in O 496.4, C-O in CC(=O)OCC#CCCO 408.6; ΔH 637.9 - 905.0 = -267.1 kJ/mol

CCC#CCS(C)(=O)=O + Cl -> CC(Cl)C#CCS(C)(=O)=O + [H][H]; broken C-H in CCC#CCS(C)(=O)=O 369.8, Cl-H in Cl 431.1; formed C-Cl in CC(Cl)C#CCS(C)(=O)=O 295.6, H-H in [H][H] 435.4; ΔH 800.9 - 731.0 = 69.9 kJ/mol